Calculated electron affinities of radicals (gas phase, 298.15 K, machine-learned potential, ±2 kJ/mol)

radical                        anion                           electron affinity (kJ/mol)
[O]C1CCCCC1C1CC1               [O-]C1CCCCC1C1CC1               197
[CH2]S(=O)(=O)c1ccc(OC)c(S)c1  [CH2-]S(=O)(=O)c1ccc(OC)c(S)c1  228
COc1ccc(S(C)(=O)=O)cc1[S]      COc1ccc(S(C)(=O)=O)cc1[S-]      274